Conformers (calculated, gas phase, atoms numbered as in the SMILES, hydrogens last, machine-learned potential, ±0.4 kJ/mol):

C=C(C)CO[SiH2]S:

conformer: shape | ΔE (kJ/mol)
- 1: C1-C2-C4-O5 117°; C2-C4-O5-Si6 -61°; C4-O5-Si6-S7 -51°; O5-Si6-S7-H17 -70° | 0.00
- 2: C1-C2-C4-O5 121°; C2-C4-O5-Si6 -72°; C4-O5-Si6-S7 86°; O5-Si6-S7-H17 -71° | 0.96
- 3: C1-C2-C4-O5 -1°; C2-C4-O5-Si6 171°; C4-O5-Si6-S7 -60°; O5-Si6-S7-H17 -67° | 1.82
- 4: C1-C2-C4-O5 126°; C2-C4-O5-Si6 164°; C4-O5-Si6-S7 -60°; O5-Si6-S7-H17 -67° | 2.65
- 5: C1-C2-C4-O5 123°; C2-C4-O5-Si6 -125°; C4-O5-Si6-S7 -68°; O5-Si6-S7-H17 91° | 6.99

C=C(C)CO[SiH2][N+](=O)[O-]:

- 1: C1-C2-C4-O5 111°; C2-C4-O5-Si6 -45°; C4-O5-Si6-N7 -57°; O5-Si6-N7-O8 -174° | 0.00
- 2: C1-C2-C4-O5 0°; C2-C4-O5-Si6 158°; C4-O5-Si6-N7 68°; O5-Si6-N7-O8 168° | 3.99
- 3: C1-C2-C4-O5 126°; C2-C4-O5-Si6 -164°; C4-O5-Si6-N7 -68°; O5-Si6-N7-O8 12° | 4.06
- 4: C1-C2-C4-O5 -120°; C2-C4-O5-Si6 146°; C4-O5-Si6-N7 -64°; O5-Si6-N7-O8 -164° | 6.15

C=C(C)CO[SiH2]c1ccc(C#N)cc1:

- 1: C1-C2-C4-O5 120°; C2-C4-O5-Si6 -60°; C4-O5-Si6-C7 -49°; O5-Si6-C7-C8 116° | 0.00
- 2: C1-C2-C4-O5 119°; C2-C4-O5-Si6 -63°; C4-O5-Si6-C7 84°; O5-Si6-C7-C8 74° | 0.15
- 3: C1-C2-C4-O5 1°; C2-C4-O5-Si6 -162°; C4-O5-Si6-C7 58°; O5-Si6-C7-C8 -138° | 3.03
- 4: C1-C2-C4-O5 1°; C2-C4-O5-Si6 -174°; C4-O5-Si6-C7 -58°; O5-Si6-C7-C8 120° | 3.88
- 5: C1-C2-C4-O5 2°; C2-C4-O5-Si6 -164°; C4-O5-Si6-C7 -61°; O5-Si6-C7-C8 -48° | 3.94

C=C(C)CO[SiH2]c1ccc(F)cc1:

- 1: C1-C2-C4-O5 121°; C2-C4-O5-Si6 -64°; C4-O5-Si6-C7 84°; O5-Si6-C7-C8 -98° | 0.00
- 2: C1-C2-C4-O5 3°; C2-C4-O5-Si6 124°; C4-O5-Si6-C7 -49°; O5-Si6-C7-C8 127° | 1.85
- 3: C1-C2-C4-O5 -1°; C2-C4-O5-Si6 167°; C4-O5-Si6-C7 -58°; O5-Si6-C7-C8 -47° | 2.40
- 4: C1-C2-C4-O5 0°; C2-C4-O5-Si6 -179°; C4-O5-Si6-C7 -59°; O5-Si6-C7-C8 117° | 2.79

C=C(C)CO[SiH2]c1ccc(N)cc1:

- 1: C1-C2-C4-O5 0°; C2-C4-O5-Si6 -173°; C4-O5-Si6-C7 55°; O5-Si6-C7-C8 62°; C9-C10-N11-H25 25° | 0.00
- 2: C1-C2-C4-O5 -128°; C2-C4-O5-Si6 85°; C4-O5-Si6-C7 -64°; O5-Si6-C7-C8 -67°; C9-C10-N11-H25 26° | 0.28
- 3: C1-C2-C4-O5 -4°; C2-C4-O5-Si6 172°; C4-O5-Si6-C7 -61°; O5-Si6-C7-C8 131°; C9-C10-N11-H25 -25° | 0.47
- 4: C1-C2-C4-O5 125°; C2-C4-O5-Si6 -93°; C4-O5-Si6-C7 56°; O5-Si6-C7-C8 67°; C9-C10-N11-H25 157° | 0.48
- 5: C1-C2-C4-O5 0°; C2-C4-O5-Si6 127°; C4-O5-Si6-C7 61°; O5-Si6-C7-C8 57°; C9-C10-N11-H25 157° | 2.01

C=C(C)CO[SiH2]c1cccs1:

- 1: C1-C2-C4-O5 124°; C2-C4-O5-Si6 -98°; C4-O5-Si6-C7 52°; O5-Si6-C7-C8 -105° | 0.00
- 2: C1-C2-C4-O5 126°; C2-C4-O5-Si6 167°; C4-O5-Si6-C7 -53°; O5-Si6-C7-C8 115° | 0.73
- 3: C1-C2-C4-O5 1°; C2-C4-O5-Si6 180°; C4-O5-Si6-C7 58°; O5-Si6-C7-C8 -113° | 0.77
- 4: C1-C2-C4-O5 -125°; C2-C4-O5-Si6 179°; C4-O5-Si6-C7 -57°; O5-Si6-C7-C8 116° | 1.42
- 5: C1-C2-C4-O5 120°; C2-C4-O5-Si6 -106°; C4-O5-Si6-C7 52°; O5-Si6-C7-C8 74° | 1.62